Computed conformers (gas phase, atoms numbered as in the SMILES, hydrogens last, machine-learned potential, ±0.004 eV):

C/C=C\C(=O)CC(C)=O:

| conformer | shape | ΔE (eV) |
| --- | --- | --- |
| 1 | C2-C3-C4-O5 -18°; C3-C4-C6-C7 80°; C4-C6-C7-C8 84° | 0.000 |
| 2 | C2-C3-C4-O5 8°; C3-C4-C6-C7 74°; C4-C6-C7-C8 81° | 0.013 |

C/C=C/C(=O)CC(F)(F)F:

| conformer | shape | ΔE (eV) |
| --- | --- | --- |
| 1 | C2-C3-C4-O5 -2°; C3-C4-C6-C7 -73°; C4-C6-C7-F8 -55° | 0.000 |
| 2 | C2-C3-C4-O5 -179°; C3-C4-C6-C7 88°; C4-C6-C7-F8 177° | 0.000 |
| 3 | C2-C3-C4-O5 180°; C3-C4-C6-C7 180°; C4-C6-C7-F8 -61° | 0.014 |
| 4 | C2-C3-C4-O5 0°; C3-C4-C6-C7 -7°; C4-C6-C7-F8 -57° | 0.035 |

C/C=C\C(=O)CC(F)(F)F:

| conformer | shape | ΔE (eV) |
| --- | --- | --- |
| 1 | C2-C3-C4-O5 -17°; C3-C4-C6-C7 -70°; C4-C6-C7-F8 -54° | 0.000 |
| 2 | C2-C3-C4-O5 -13°; C3-C4-C6-C7 79°; C4-C6-C7-F8 -63° | 0.006 |
| 3 | C2-C3-C4-O5 2°; C3-C4-C6-C7 180°; C4-C6-C7-F8 61° | 0.022 |